## Computed isomers of C13H19N3OS2 (gas phase, 298.15 K, ±1.2 kJ/mol)

isomer: enthalpy above the lowest of these (kJ/mol)
CC(=O)N[C@@H]1C[C@@H]2NCC[C@@H]2[C@H]1CSc1ccns1: 0.0
CC(=O)N[C@@H]1C[C@@H]2NCC[C@H]2[C@@H]1CSc1ccns1: 43.9
CC(=O)N[C@@H]1C[C@@H]2NCC[C@H]2[C@H]1CSc1ccns1: 45.8
CC(=O)N[C@@H]1C[C@H]2NCC[C@@H]2[C@@H]1CSc1ccns1: 56.6